Enthalpies of homolysis (calculated, gas phase, 298.15 K, ±2 kJ/mol)

CC(=O)OCc1cccs1:

| bond | radicals formed | enthalpy of homolysis (kJ/mol) |
| --- | --- | --- |
| C-O | CC([O])=O + [CH2]c1cccs1 | 307 |
| C-H | CC(=O)O[CH]c1cccs1 + [H] | 354 |
| C-C | [CH3] + O=[C]OCc1cccs1 | 394 |
| C-H | [CH2]C(=O)OCc1cccs1 + [H] | 413 |
| C-O | C[C]=O + [O]Cc1cccs1 | 423 |
| C-C | [CH2]OC(C)=O + [c]1cccs1 | 447 |
| C-H | CC(=O)OCc1c[c]cs1 + [H] | 483 |
| C-H | CC(=O)OCc1[c]ccs1 + [H] | 487 |
| C-H | CC(=O)OCc1cc[c]s1 + [H] | 492 |

CC(=O)OCc1ccncc1:

| bond | radicals formed | enthalpy of homolysis (kJ/mol) |
| --- | --- | --- |
| C-O | CC([O])=O + [CH2]c1ccncc1 | 319 |
| C-H | CC(=O)O[CH]c1ccncc1 + [H] | 360 |
| C-C | [CH3] + O=[C]OCc1ccncc1 | 397 |
| C-H | [CH2]C(=O)OCc1ccncc1 + [H] | 413 |
| C-O | C[C]=O + [O]Cc1ccncc1 | 416 |
| C-C | [CH2]OC(C)=O + [c]1ccncc1 | 422 |
| C-H | CC(=O)OCc1c[c]ncc1 + [H] | 449 |
| C-H | CC(=O)OCc1[c]cncc1 + [H] | 474 |

COC(=O)COC(C)=O:

| bond | radicals formed | enthalpy of homolysis (kJ/mol) |
| --- | --- | --- |
| C-O | [CH2]C(=O)OC + CC([O])=O | 347 |
| C-O | [CH3] + CC(=O)OCC([O])=O | 375 |
| C-C | CO[C]=O + [CH2]OC(C)=O | 381 |
| C-H | COC(=O)[CH]OC(C)=O + [H] | 390 |
| C-C | COC(=O)CO[C]=O + [CH3] | 402 |
| C-H | [CH2]C(=O)OCC(=O)OC + [H] | 413 |
| C-H | [CH2]OC(=O)COC(C)=O + [H] | 418 |
| C-O | C[O] + CC(=O)OC[C]=O | 420 |
| C-O | COC(=O)C[O] + C[C]=O | 426 |